## Effects of one substituent, computed (isolated molecules, 298.15 K, machine-learned potential, ±0.5 kcal/mol)

### Bond dissociation enthalpy

substituent,molecule,product,bond dissociation enthalpy (kcal/mol)
phenoxy,CC(=O)OCOc1ccccc1,[CH2]C(=O)OCOc1ccccc1 + [H],98.7
amino,CC(=O)OCN,[CH2]C(=O)OCN + [H],98.5
chloromethyl,CC(=O)OCCCl,[CH2]C(=O)OCCCl + [H],98.6
bromo,CC(=O)OCBr,[CH2]C(=O)OCBr + [H],96.6
benzyl,CC(=O)OCCc1ccccc1,[CH2]C(=O)OCCc1ccccc1 + [H],98.5
cyanomethyl,CC(=O)OCCC#N,[CH2]C(=O)OCCC#N + [H],98.6
4-fluorophenyl,CC(=O)OCc1ccc(F)cc1,[CH2]C(=O)OCc1ccc(F)cc1 + [H],98.6
acetyl,CC(=O)COC(C)=O,[CH2]C(=O)OCC(C)=O + [H],98.8
carbamoyl,CC(=O)OCC(N)=O,[CH2]C(=O)OCC(N)=O + [H],98.7
methylsulfinyl,CC(=O)OCS(C)=O,[CH2]C(=O)OCS(C)=O + [H],98.5
trifluoromethoxy,CC(=O)OCOC(F)(F)F,[CH2]C(=O)OCOC(F)(F)F + [H],98.7
fluoromethyl,CC(=O)OCCF,[CH2]C(=O)OCCF + [H],98.7
vinyl,C=CCOC(C)=O,[CH2]C(=O)OCC=C + [H],98.5
4-pyridyl,CC(=O)OCc1ccncc1,[CH2]C(=O)OCc1ccncc1 + [H],98.6
chloro,CC(=O)OCCl,[CH2]C(=O)OCCl + [H],96.9
dihydroxyboryl,CC(=O)OCB(O)O,[CH2]C(=O)OCB(O)O + [H],98.3
methylsulfonyl,CC(=O)OCS(C)(=O)=O,[CH2]C(=O)OCS(C)(=O)=O + [H],98.7
fluoro,CC(=O)OCF,[CH2]C(=O)OCF + [H],98.6
allyl,C=CCCOC(C)=O,[CH2]C(=O)OCCC=C + [H],98.6
4-methylphenyl,CC(=O)OCc1ccc(C)cc1,[CH2]C(=O)OCc1ccc(C)cc1 + [H],98.6
2-furyl,CC(=O)OCc1ccco1,[CH2]C(=O)OCc1ccco1 + [H],98.6
difluoromethyl,CC(=O)OCC(F)F,[CH2]C(=O)OCC(F)F + [H],98.6
hydroxymethyl,CC(=O)OCCO,[CH2]C(=O)OCCO + [H],98.6
acetoxy,CC(=O)OCOC(C)=O,[CH2]C(=O)OCOC(C)=O + [H],98.5
isopropenyl,C=C(C)COC(C)=O,[CH2]C(=O)OCC(=C)C + [H],98.5
tert-butyl,CC(=O)OCC(C)(C)C,[CH2]C(=O)OCC(C)(C)C + [H],98.5
oxiranyl,CC(=O)OCC1CO1,[CH2]C(=O)OCC1CO1 + [H],98.7
4-chlorophenyl,CC(=O)OCc1ccc(Cl)cc1,[CH2]C(=O)OCc1ccc(Cl)cc1 + [H],98.6
dimethylphosphino,CC(=O)OCP(C)C,[CH2]C(=O)OCP(C)C + [H],98.4
cyano,CC(=O)OCC#N,[CH2]C(=O)OCC#N + [H],98.6
dimethylamino,CC(=O)OCN(C)C,[CH2]C(=O)OCN(C)C + [H],98.2
carboxy,CC(=O)OCC(=O)O,[CH2]C(=O)OCC(=O)O + [H],98.8
4-methoxyphenyl,COc1ccc(COC(C)=O)cc1,[CH2]C(=O)OCc1ccc(OC)cc1 + [H],98.6
2-thienyl,CC(=O)OCc1cccs1,[CH2]C(=O)OCc1cccs1 + [H],98.6
isopropyl,CC(=O)OCC(C)C,[CH2]C(=O)OCC(C)C + [H],98.5
hydroxy,CC(=O)OCO,[CH2]C(=O)OCO + [H],98.5
propargyl,C#CCCOC(C)=O,C#CCCOC([CH2])=O + [H],98.5
4-cyanophenyl,CC(=O)OCc1ccc(C#N)cc1,[CH2]C(=O)OCc1ccc(C#N)cc1 + [H],98.6
ethyl,CCCOC(C)=O,[CH2]C(=O)OCCC + [H],98.7
4-nitrophenyl,CC(=O)OCc1ccc([N+](=O)[O-])cc1,[CH2]C(=O)OCc1ccc([N+](=O)[O-])cc1 + [H],98.6

substituent,molecule,product,bond dissociation enthalpy (kcal/mol)
trifluoromethyl,CC(=O)NC(NC(=O)c1ccccc1)C(F)(F)F,CC(=O)N[CH]C(F)(F)F + [NH]C(=O)c1ccccc1,89.2
fluoro,CC(=O)NC(F)NC(=O)c1ccccc1,CC(=O)N[CH]F + [NH]C(=O)c1ccccc1,99.2
vinyl,C=CC(NC(C)=O)NC(=O)c1ccccc1,C=C[CH]NC(C)=O + [NH]C(=O)c1ccccc1,77.0
acetamido,CC(=O)NC(NC(C)=O)NC(=O)c1ccccc1,CC(=O)N[CH]NC(C)=O + [NH]C(=O)c1ccccc1,95.0
carboxy,CC(=O)NC(NC(=O)c1ccccc1)C(=O)O,CC(=O)N[CH]C(=O)O + [NH]C(=O)c1ccccc1,82.0
methylsulfonyl,CC(=O)NC(NC(=O)c1ccccc1)S(C)(=O)=O,CC(=O)N[CH]S(C)(=O)=O + [NH]C(=O)c1ccccc1,88.5
chloro,CC(=O)NC(Cl)NC(=O)c1ccccc1,CC(=O)N[CH]Cl + [NH]C(=O)c1ccccc1,91.9
ethyl,CCC(NC(C)=O)NC(=O)c1ccccc1,CC[CH]NC(C)=O + [NH]C(=O)c1ccccc1,92.6
H,CC(=O)NCNC(=O)c1ccccc1,[CH2]NC(C)=O + [NH]C(=O)c1ccccc1,92.8
aminomethyl,CC(=O)NC(CN)NC(=O)c1ccccc1,CC(=O)N[CH]CN + [NH]C(=O)c1ccccc1,90.3
methoxy,COC(NC(C)=O)NC(=O)c1ccccc1,CO[CH]NC(C)=O + [NH]C(=O)c1ccccc1,94.6
acetyl,CC(=O)NC(NC(=O)c1ccccc1)C(C)=O,CC(=O)[CH]NC(C)=O + [NH]C(=O)c1ccccc1,79.6
methoxycarbonyl,COC(=O)C(NC(C)=O)NC(=O)c1ccccc1,COC(=O)[CH]NC(C)=O + [NH]C(=O)c1ccccc1,81.2
tert-butyl,CC(=O)NC(NC(=O)c1ccccc1)C(C)(C)C,CC(=O)N[CH]C(C)(C)C + [NH]C(=O)c1ccccc1,92.3
cyano,CC(=O)NC(C#N)NC(=O)c1ccccc1,CC(=O)N[CH]C#N + [NH]C(=O)c1ccccc1,79.8
dimethylamino,CC(=O)NC(NC(=O)c1ccccc1)N(C)C,CC(=O)N[CH]N(C)C + [NH]C(=O)c1ccccc1,92.5
acetoxy,CC(=O)NC(NC(=O)c1ccccc1)OC(C)=O,CC(=O)N[CH]OC(C)=O + [NH]C(=O)c1ccccc1,97.0
methyl,CC(=O)NC(C)NC(=O)c1ccccc1,C[CH]NC(C)=O + [NH]C(=O)c1ccccc1,92.1
bromo,CC(=O)NC(Br)NC(=O)c1ccccc1,CC(=O)N[CH]Br + [NH]C(=O)c1ccccc1,93.1
cyclopropyl,CC(=O)NC(NC(=O)c1ccccc1)C1CC1,CC(=O)N[CH]C1CC1 + [NH]C(=O)c1ccccc1,91.4
ethynyl,C#CC(NC(C)=O)NC(=O)c1ccccc1,C#C[CH]NC(C)=O + [NH]C(=O)c1ccccc1,77.9
carbamoyl,CC(=O)NC(NC(=O)c1ccccc1)C(N)=O,CC(=O)N[CH]C(N)=O + [NH]C(=O)c1ccccc1,84.5
hydroxy,CC(=O)NC(O)NC(=O)c1ccccc1,CC(=O)N[CH]O + [NH]C(=O)c1ccccc1,93.9
isopropyl,CC(=O)NC(NC(=O)c1ccccc1)C(C)C,CC(=O)N[CH]C(C)C + [NH]C(=O)c1ccccc1,92.7
amino,CC(=O)NC(N)NC(=O)c1ccccc1,CC(=O)N[CH]N + [NH]C(=O)c1ccccc1,93.5
formyl,CC(=O)NC(C=O)NC(=O)c1ccccc1,CC(=O)N[CH]C=O + [NH]C(=O)c1ccccc1,77.9
methylthio,CSC(NC(C)=O)NC(=O)c1ccccc1,CS[CH]NC(C)=O + [NH]C(=O)c1ccccc1,87.8
mercapto,CC(=O)NC(S)NC(=O)c1ccccc1,CC(=O)N[CH]S + [NH]C(=O)c1ccccc1,88.1
hydroxymethyl,CC(=O)NC(CO)NC(=O)c1ccccc1,CC(=O)N[CH]CO + [NH]C(=O)c1ccccc1,95.7

### Proton affinity

substituent,molecule,product,proton affinity (kcal/mol)
H,CSC(=O)CC(F)F,CSC(=[OH+])CC(F)F,191.3
cyanomethyl,N#CCCSC(=O)CC(F)F,N#CCCSC(=[OH+])CC(F)F,194.8
chloro,O=C(CC(F)F)SCCl,[OH+]=C(CC(F)F)SCCl,191.5
methoxycarbonyl,COC(=O)CSC(=O)CC(F)F,COC(=O)CSC(=[OH+])CC(F)F,203.1
chloromethyl,O=C(CC(F)F)SCCCl,[OH+]=C(CC(F)F)SCCCl,195.5
dihydroxyboryl,O=C(CC(F)F)SCB(O)O,OB(O)CSC(=[OH+])CC(F)F,193.8